**Computed bond lengths and angles (gas phase, atoms numbered as in the SMILES, hydrogens last)**

**CO[C@@H]1[C@@H]2CCC[C@@H]2SC[C@@H]1S(C)(=O)=O**

| bond | length (Å) |
| --- | --- |
| C1-O2 | 1.419 |
| O2-C3 | 1.426 |
| C3-C4 | 1.533 |
| C4-C5 | 1.533 |
| C5-C6 | 1.547 |
| C6-C7 | 1.544 |
| C7-C8 | 1.532 |
| C8-S9 | 1.805 |
| S9-C10 | 1.804 |
| C10-C11 | 1.522 |
| C11-S12 | 1.799 |
| S12-C13 | 1.767 |
| S12=O14 | 1.438 |
| S12=O15 | 1.435 |
| C11-C3 | 1.526 |
| C8-C4 | 1.535 |

| angle | value (degrees) |
| --- | --- |
| C1-O2-C3 | 114.2 |
| O2-C3-C4 | 112.4 |
| O2-C3-C11 | 107.9 |
| C4-C3-C11 | 111.1 |
| C3-C4-C5 | 112.5 |
| C3-C4-C8 | 115.3 |
| C5-C4-C8 | 101.1 |
| C4-C5-C6 | 105.9 |
| C5-C6-C7 | 106.1 |
| C6-C7-C8 | 104.5 |
| C7-C8-S9 | 116.9 |
| C7-C8-C4 | 104.9 |
| S9-C8-C4 | 115.7 |
| C8-S9-C10 | 99.1 |

**CO[C@@H]1[C@@H]2CCC[C@H]2SC[C@H]1S(C)(=O)=O**

| bond | length (Å) |
| --- | --- |
| C1-O2 | 1.414 |
| O2-C3 | 1.419 |
| C3-C4 | 1.517 |
| C4-C5 | 1.532 |
| C5-C6 | 1.550 |
| C6-C7 | 1.544 |
| C7-C8 | 1.522 |
| C8-S9 | 1.801 |
| S9-C10 | 1.810 |
| C10-C11 | 1.526 |
| C11-S12 | 1.796 |
| S12-C13 | 1.765 |
| S12=O14 | 1.436 |
| S12=O15 | 1.437 |
| C11-C3 | 1.541 |
| C8-C4 | 1.524 |

| angle | value (degrees) |
| --- | --- |
| C1-O2-C3 | 113.1 |
| O2-C3-C4 | 107.8 |
| O2-C3-C11 | 107.8 |
| C4-C3-C11 | 113.0 |
| C3-C4-C5 | 116.0 |
| C3-C4-C8 | 113.9 |
| C5-C4-C8 | 103.1 |
| C4-C5-C6 | 104.8 |
| C5-C6-C7 | 106.2 |
| C6-C7-C8 | 103.3 |
| C7-C8-S9 | 114.5 |
| C7-C8-C4 | 102.5 |
| S9-C8-C4 | 111.7 |
| C8-S9-C10 | 95.8 |

**CO[C@@H]1[C@@H]2CCCCC[C@H]2[C@]2([C@@H](O)c3nnco3)CCNC[C@H]12**

| bond | length (Å) |
| --- | --- |
| C1-O2 | 1.411 |
| O2-C3 | 1.422 |
| C3-C4 | 1.531 |
| C4-C5 | 1.523 |
| C5-C6 | 1.531 |
| C6-C7 | 1.532 |
| C7-C8 | 1.531 |
| C8-C9 | 1.532 |
| C9-C10 | 1.527 |
| C10-C11 | 1.558 |
| C11-C12 | 1.550 |
| C12-O13 | 1.413 |
| C12-C14 | 1.502 |
| C14:N15 | 1.290 |
| N15:N16 | 1.403 |
| N16:C17 | 1.285 |
| C17:O18 | 1.349 |
| C11-C19 | 1.534 |
| C19-C20 | 1.527 |
| C20-N21 | 1.474 |
| N21-C22 | 1.469 |
| C22-C23 | 1.525 |
| C23-C3 | 1.529 |
| C10-C4 | 1.531 |
| C23-C11 | 1.566 |
| O18:C14 | 1.362 |

| angle | value (degrees) |
| --- | --- |
| C1-O2-C3 | 113.8 |
| O2-C3-C4 | 112.1 |
| O2-C3-C23 | 109.9 |
| C4-C3-C23 | 101.4 |
| C3-C4-C5 | 117.4 |
| C3-C4-C10 | 101.2 |
| C5-C4-C10 | 116.3 |
| C4-C5-C6 | 111.8 |
| C5-C6-C7 | 116.0 |
| C6-C7-C8 | 116.7 |
| C7-C8-C9 | 116.2 |
| C8-C9-C10 | 111.7 |
| C9-C10-C11 | 118.2 |
| C9-C10-C4 | 116.5 |

**CO[C@@H]1[C@H]2CCN[C@H]21**

| bond | length (Å) |
| --- | --- |
| C1-O2 | 1.413 |
| O2-C3 | 1.391 |
| C3-C4 | 1.494 |
| C4-C5 | 1.513 |
| C5-C6 | 1.532 |
| C6-N7 | 1.471 |
| N7-C8 | 1.444 |
| C8-C3 | 1.511 |
| C8-C4 | 1.504 |

| angle | value (degrees) |
| --- | --- |
| C1-O2-C3 | 111.3 |
| O2-C3-C4 | 114.7 |
| O2-C3-C8 | 117.2 |
| C4-C3-C8 | 60.0 |
| C3-C4-C5 | 117.9 |
| C3-C4-C8 | 60.5 |
| C5-C4-C8 | 106.3 |
| C4-C5-C6 | 103.9 |
| C5-C6-N7 | 104.4 |
| C6-N7-C8 | 107.1 |
| N7-C8-C3 | 120.1 |
| N7-C8-C4 | 107.9 |
| C3-C8-C4 | 59.4 |

**CO[C@@H]1[C@@H]2CCO[C@H]2N[C@@H](SC)[C@@H]1SCCN(C)c1ncns1**

| bond | length (Å) |
| --- | --- |
| C1-O2 | 1.413 |
| O2-C3 | 1.420 |
| C3-C4 | 1.514 |
| C4-C5 | 1.521 |
| C5-C6 | 1.548 |
| C6-O7 | 1.437 |
| O7-C8 | 1.407 |
| C8-N9 | 1.440 |
| N9-C10 | 1.466 |
| C10-S11 | 1.808 |
| S11-C12 | 1.804 |
| C10-C13 | 1.543 |
| C13-S14 | 1.818 |
| S14-C15 | 1.804 |
| C15-C16 | 1.525 |
| C16-N17 | 1.456 |
| N17-C18 | 1.447 |
| N17-C19 | 1.349 |
| C19:N20 | 1.319 |
| N20:C21 | 1.362 |
| C21:N22 | 1.308 |
| N22:S23 | 1.663 |
| C13-C3 | 1.538 |
| S23:C19 | 1.736 |
| C8-C4 | 1.510 |

| angle | value (degrees) |
| --- | --- |
| C1-O2-C3 | 113.5 |
| O2-C3-C4 | 110.6 |
| O2-C3-C13 | 108.7 |
| C4-C3-C13 | 108.0 |
| C3-C4-C5 | 121.3 |
| C3-C4-C8 | 110.1 |
| C5-C4-C8 | 100.3 |
| C4-C5-C6 | 101.6 |
| C5-C6-O7 | 107.3 |
| C6-O7-C8 | 105.9 |
| O7-C8-N9 | 111.9 |
| O7-C8-C4 | 104.0 |
| N9-C8-C4 | 109.8 |
| C8-N9-C10 | 109.2 |

**CO[C@@H]1[C@@H]2CN[C@@H]3CNCC[C@]32CCN1CCN**

| bond | length (Å) |
| --- | --- |
| C1-O2 | 1.410 |
| O2-C3 | 1.416 |
| C3-C4 | 1.522 |
| C4-C5 | 1.546 |
| C5-N6 | 1.485 |
| N6-C7 | 1.457 |
| C7-C8 | 1.512 |
| C8-N9 | 1.465 |
| N9-C10 | 1.463 |
| C10-C11 | 1.531 |
| C11-C12 | 1.526 |
| C12-C13 | 1.535 |
| C13-C14 | 1.517 |
| C14-N15 | 1.460 |
| N15-C16 | 1.463 |
| C16-C17 | 1.523 |
| C17-N18 | 1.457 |
| N15-C3 | 1.445 |
| C12-C4 | 1.534 |
| C12-C7 | 1.528 |

| angle | value (degrees) |
| --- | --- |
| C1-O2-C3 | 113.1 |
| O2-C3-C4 | 110.2 |
| O2-C3-N15 | 107.0 |
| C4-C3-N15 | 111.7 |
| C3-C4-C5 | 113.3 |
| C3-C4-C12 | 116.1 |
| C5-C4-C12 | 102.7 |
| C4-C5-N6 | 105.7 |
| C5-N6-C7 | 105.9 |
| N6-C7-C8 | 117.7 |
| N6-C7-C12 | 102.9 |
| C8-C7-C12 | 111.6 |
| C7-C8-N9 | 105.7 |
| C8-N9-C10 | 113.4 |